Enthalpies of isomers of C3H5FO (computed, gas phase, 298.15 K, from a machine-learned potential, ±0.15 kcal/mol):

isomer: relative enthalpy (kcal/mol)
OC/C=C\F: 0.2
OC/C=C/F: 0.0